Conformers, computed (isolated molecules, atoms numbered as in the SMILES, hydrogens last, from a machine-learned potential, ±0.4 kJ/mol):

CC(=O)[C@@H]1CCC[C@H]2CCOC[C@H]21:

conformer: shape | energy above the lowest (kJ/mol)
- 1: C1-C2-C4-C5 -92°; C2 on C4 equatorial; C9 on C8 axial; C12 on C13 equatorial; C7 on C8 equatorial; C4 on C13 axial | 0.00
- 2: C1-C2-C4-C5 -72°; C2 on C4 equatorial; C9 on C8 axial; C12 on C13 equatorial; C7 on C8 equatorial; C4 on C13 axial | 2.83
- 3: C1-C2-C4-C5 77°; C2 on C4 equatorial; C9 on C8 axial; C12 on C13 equatorial; C7 on C8 equatorial; C4 on C13 axial | 9.36
- 4: C1-C2-C4-C5 -80° | 27.08
- 5: C1-C2-C4-C5 46° | 30.71

CC(C)(C)COc1c(Cl)cc(C(F)(F)F)c2cc[nH]c12:

- 1: C1-C2-C5-O6 -62°; C2-C5-O6-C7 -177°; C5-O6-C7-C8 -81°; C10-C11-C12-F13 125° | 0.00
- 2: C1-C2-C5-O6 -61°; C2-C5-O6-C7 -171°; C5-O6-C7-C8 -82°; C10-C11-C12-F13 0° | 0.02
- 3: C1-C2-C5-O6 176°; C2-C5-O6-C7 129°; C5-O6-C7-C8 53°; C10-C11-C12-F13 -3° | 4.63
- 4: C1-C2-C5-O6 55°; C2-C5-O6-C7 122°; C5-O6-C7-C8 55°; C10-C11-C12-F13 1° | 4.72

C(=N/[C@@H]1CCCS1)/c1ccncn1:

- 1: C1-N2-C3-C4 -147°; N2-C1-C8-C9 -41° | 0.00
- 2: C1-N2-C3-C4 -170°; N2-C1-C8-C9 -180° | 0.54
- 3: C1-N2-C3-C4 180°; N2-C1-C8-C9 -163° | 1.02
- 4: C1-N2-C3-C4 172°; N2-C1-C8-C9 33° | 7.74
- 5: C1-N2-C3-C4 179°; N2-C1-C8-C9 -161° | 8.51

C(=N\[C@@H]1CCCS1)/c1ccncn1:

- 1: C1-N2-C3-C4 116°; N2-C1-C8-C9 -3° | 0.00
- 2: C1-N2-C3-C4 -137°; N2-C1-C8-C9 2° | 1.52
- 3: C1-N2-C3-C4 -133°; N2-C1-C8-C9 2° | 6.04

O=C(O)CNc1cccc(-c2ccccc2)c1:

- 1: O1-C2-O3-H18 -1°; O1-C2-C4-N5 -12°; C2-C4-N5-C6 161°; C4-N5-C6-C7 -162°; C9-C10-C11-C12 40° | 0.00
- 2: O1-C2-O3-H18 -1°; O1-C2-C4-N5 -10°; C2-C4-N5-C6 162°; C4-N5-C6-C7 19°; C9-C10-C11-C12 -140° | 0.56
- 3: O1-C2-O3-H18 1°; O1-C2-C4-N5 23°; C2-C4-N5-C6 63°; C4-N5-C6-C7 -162°; C9-C10-C11-C12 -39° | 3.94
- 4: O1-C2-O3-H18 178°; O1-C2-C4-N5 -164°; C2-C4-N5-C6 87°; C4-N5-C6-C7 157°; C9-C10-C11-C12 142° | 4.07
- 5: O1-C2-O3-H18 -1°; O1-C2-C4-N5 -23°; C2-C4-N5-C6 -64°; C4-N5-C6-C7 -22°; C9-C10-C11-C12 140° | 4.63

COCOC(=O)NCC(=O)O:

- 1: C1-O2-C3-O4 -75°; O2-C3-O4-C5 100°; C3-O4-C5-O6 8°; O4-C5-N7-C8 -175°; C5-N7-C8-C9 -77°; hydrogen bond O11-H···O6 1.79 Å | 0.00
- 2: C1-O2-C3-O4 71°; O2-C3-O4-C5 -178°; C3-O4-C5-O6 -1°; O4-C5-N7-C8 178°; C5-N7-C8-C9 180° | 0.56
- 3: C1-O2-C3-O4 -71°; O2-C3-O4-C5 179°; C3-O4-C5-O6 0°; O4-C5-N7-C8 -166°; C5-N7-C8-C9 82° | 1.82
- 4: C1-O2-C3-O4 -71°; O2-C3-O4-C5 175°; C3-O4-C5-O6 -3°; O4-C5-N7-C8 174°; C5-N7-C8-C9 77°; hydrogen bond O11-H···O6 1.79 Å | 5.62